## Reaction enthalpies from bond strengths, calculated (gas phase, 298.15 K, bond dissociation enthalpies in kJ/mol, ±2 kJ/mol)

COC(=O)c1cccc(S(=O)(=O)NC[N+](=O)[O-])c1 + ClCl -> Cl + COC(=O)c1cccc(S(=O)(=O)NC[N+](=O)[O-])c1Cl; broken H-C in COC(=O)c1cccc(S(=O)(=O)NC[N+](=O)[O-])c1 482.5, Cl-Cl in ClCl 242.0; formed H-Cl in Cl 431.1, C-Cl in COC(=O)c1cccc(S(=O)(=O)NC[N+](=O)[O-])c1Cl 379.1; ΔH 724.5 - 810.2 = -85.7 kJ/mol

C#CC1CCCC(C)N1 + CCl -> CC1CCCC(C)N1 + C#CCl; broken C-C in C#CC1CCCC(C)N1 490.1, C-Cl in CCl 349.7; formed C-C in CC1CCCC(C)N1 350.6, C-Cl in C#CCl 458.6; ΔH 839.8 - 809.2 = 30.6 kJ/mol

CCOc1nnc(Cl)o1 + C -> COc1nnc(Cl)o1 + CC; broken O-C in CCOc1nnc(Cl)o1 264.9, C-H in C 438.0; formed O-C in COc1nnc(Cl)o1 254.2, C-H in CC 422.8; ΔH 702.9 - 677.0 = 25.9 kJ/mol

O=CC1CN([N+](=O)[O-])CCO1 + C -> CC1CN([N+](=O)[O-])CCO1 + C=O; broken C-C in O=CC1CN([N+](=O)[O-])CCO1 332.4, C-H in C 438.0; formed C-C in CC1CN([N+](=O)[O-])CCO1 378.0, C-H in C=O 368.5; ΔH 770.4 - 746.5 = 23.9 kJ/mol